Computed heats of reaction (gas phase, 298.15 K, machine-learned potential, ±3 kJ/mol):

| reaction | heat of reaction (kJ/mol) | ΔG (kJ/mol) | log10 K |
| --- | --- | --- | --- |
| O=CCCc1cccc(C=O)c1 + ClCl = O=CCC(Cl)c1cccc(C=O)c1 + Cl | -117.9 | -115.6 | 20.3 |
| O=CCCc1cccc(C=O)c1 + C#N = N#CC(O)CCc1cccc(C=O)c1 | -55.4 | -8.8 | 1.5 |
| O=CCCc1cccc(C=O)c1 + O = O=CCCc1cccc(C(O)O)c1 | -12.2 | 33.1 | -5.8 |
| O=CCCc1cccc(C=O)c1 + C = CC=O + CCc1cccc(C=O)c1 | 12.5 | 0.9 | -0.2 |
| O=CCCc1cccc(C=O)c1 + NO = O=Cc1cccc(CCC=NO)c1 + O | -50.4 | -44.0 | 7.7 |
| O=CCCc1cccc(C=O)c1 + CN = CN=CCCc1cccc(C=O)c1 + O | -16.1 | -13.1 | 2.3 |
| O=CCCc1cccc(C=O)c1 + ClCl = O=CCCc1cc(Cl)cc(C=O)c1 + Cl | -120.3 | -118.4 | 20.7 |
| O=CCCc1cccc(C=O)c1 + NO = O=CCCc1cccc(C=NO)c1 + O | -50.8 | -47.8 | 8.4 |
| O=CCCc1cccc(CO)c1 + OO = O=C(O)CCc1cccc(CO)c1 + O | -372.0 | -365.7 | 64.1 |
| O=CCCc1cccc(CO)c1 = O=CCCc1cccc(C=O)c1 + [H][H] | 55.9 | 21.5 | -3.8 |
| O=CCCc1cccc(CO)c1 + C = C=O + CCCc1cccc(CO)c1 | 45.1 | 39.0 | -6.8 |
| O=CCCc1cccc(CO)c1 + C = CO + Cc1cccc(CCC=O)c1 | 19.4 | 7.1 | -1.2 |
| O=CCCc1cccc(CO)c1 + CN = CN=CCCc1cccc(CO)c1 + O | -17.5 | -12.1 | 2.1 |
| O=CCCc1cccc(CO)c1 + NO = OCc1cccc(CCC=NO)c1 + O | -51.3 | -45.8 | 8.0 |
| O=CCCc1cccc(CO)c1 + C#N = N#CC(O)CCc1cccc(CO)c1 | -57.8 | -6.8 | 1.2 |
| O=CCCc1cccc(CO)c1 + O = OCc1cccc(CCC(O)O)c1 | -30.7 | 18.9 | -3.3 |